Enthalpies of isomers, calculated (gas phase, 298.15 K):

C6H5N3O (±0.5 kcal/mol)

isomer: ΔH relative to the lowest isomer listed (kcal/mol)
C#C[C@@H]1c2nonc2[C@@H]1N: 115.5
Nc1cncc2conc12: 17.2
C=Cc1ncnc(C=O)n1: 0.0
C#C/C(=N\O)n1ccnc1: 62.2

C8H12O4 (±0.5 kcal/mol)

CC(=O)CC[C@@H](C=O)CC(=O)O: 0.0
CC(=O)C[C@@H](C=O)COC(C)=O: 8.1
C=CCC[C@@H](OC(C)=O)C(=O)O: 3.5
CC(=O)CC[C@@H](CC=O)C(=O)O: 0.8
CC(=O)C[C@@H](CC=O)CC(=O)O: 0.4
COC(=O)C[C@@H](C(=O)O)C1CC1: 11.4

C9H14OS (±0.2 kcal/mol)

CC(=O)C[C@@H]1C=CCC[C@H]1S: 0.3
CC(=O)C[C@@H]1C=CCC[C@@H]1S: 0.0